**Geometry (calculated, isolated molecules, Å, at the energy minimum)**

24
C9H12O3
C 1.0457 1.6210 2.9799
H -2.1877 1.5009 -0.2040
H 4.2961 -1.2294 1.5920
C -2.4619 -1.4868 -2.6276
H 0.5109 -0.6548 0.8003
C 0.7255 0.4189 0.8255
H -0.1615 -0.5126 -1.3582
C 2.7904 0.0943 2.2366
H -3.6978 -2.5062 -3.5852
C 1.4994 0.7573 2.0632
O -0.4861 1.1457 0.7963
H -1.6470 0.2956 -3.3572
C -1.0548 0.0900 -1.2983
C 3.3344 -0.7842 1.3861
C -1.2828 0.9117 -0.2716
H 1.3188 0.6584 -0.0636
C -2.0500 -0.0545 -2.4024
H 1.6346 1.8346 3.8609
O -3.5148 -1.5655 -3.4690
H -2.9471 0.5363 -2.2187
O -1.9311 -2.4587 -2.1608
H 0.0953 2.1165 2.8641
H 2.8427 -1.0843 0.4713
H 3.3288 0.3559 3.1401

Structure: C=CC(=C)CO/C=C/CC(=O)O

45
C15H23N5O2
H 3.6750 1.8469 -0.1054
H -2.6424 -0.1194 -2.6401
H 0.4049 2.7805 -0.9529
H 1.9682 1.2923 -2.5721
C 2.2124 -0.6631 0.0685
N -1.5283 -0.9528 2.6895
H -3.3679 1.0746 4.6184
H 1.4139 2.1219 0.2996
H 2.3542 -1.7023 0.3654
N -0.5476 0.6118 0.6485
N -3.0391 -0.9022 4.9967
O -1.4203 2.7303 0.6977
C -2.8781 0.1745 4.2683
C -2.1046 0.1695 3.0800
C 2.2240 1.8572 -1.6705
C -0.4652 -2.4786 -1.3929
H 3.4846 -0.7678 -1.6458
H 1.2039 -0.7648 -1.8132
C 3.4885 1.2898 -1.0281
H -0.4569 -1.3736 -3.2564
H -1.5076 1.6803 -1.5845
H 0.3085 -3.1149 -1.8363
C -0.9197 0.7815 -1.7755
C -1.1651 -1.6655 -2.4773
C -1.2883 1.6081 1.1530
N -1.9752 1.3200 2.3622
H -1.2771 -2.9377 3.1917
C 1.0346 1.9291 -0.7061
C 0.1245 0.6889 -0.6536
C 3.4410 -0.1996 -0.7110
H 2.0891 -0.0856 0.9878
O 0.0944 -1.6993 -0.3480
H -1.8899 -2.3247 -2.9586
H 2.4436 2.8707 -2.0083
C -1.8571 -0.4132 -1.9423
H -0.3871 0.9477 -2.7175
H -2.3514 -0.6364 -0.9932
H 4.3433 1.4786 -1.6807
C 0.9317 -0.6243 -0.7630
H -1.1843 -3.1245 -0.8909
C -1.7408 -2.0084 3.4916
H 4.3381 -0.4666 -0.1496
H -0.6635 -0.3094 1.0596
N -2.4486 -2.0504 4.6027
H -2.4723 2.1308 2.6923

Structure: O=C(Nc1cnncn1)N[C@@]12CCCCC[C@H]1OCCCC2

43
C16H24N2O
H 1.6815 -1.4967 -1.9671
H -0.2653 2.7609 0.9746
C 0.0004 -0.6516 4.4568
C -1.6650 -2.5285 3.6180
H -0.8238 -0.6950 -1.1498
H 1.1401 2.0168 -0.9045
C 1.3006 -0.6300 -1.4209
H 1.3330 -0.5596 -4.2805
H -1.4834 1.2899 -2.2715
C -0.4031 1.1679 -2.1361
N -1.6646 -1.3861 2.9347
O -0.1206 0.8753 -4.5597
H -0.0133 2.6633 -3.6439
H -0.1968 -2.1393 -3.0980
H 1.3563 1.5925 -3.3178
C 1.1235 0.1683 1.0698
C 0.2630 1.6316 -3.4298
C -0.1306 -0.3312 -1.9084
C -0.3415 0.6333 1.1237
H 1.7807 1.0229 0.8836
N -0.9187 -2.8406 4.6778
H 0.6818 0.1112 4.8050
C -0.4655 -1.0856 -3.2010
H -0.9721 -0.1639 0.7300
H 2.4339 -1.3096 0.2573
C 0.2435 -0.4838 -4.3973
C -0.8218 -0.4331 3.3562
H 0.7519 -1.7908 0.2967
C -0.8002 0.8447 2.5740
H -1.6892 2.0570 0.2424
C 0.0557 2.0948 -1.0149
H -0.0351 -0.9880 -5.3201
H -1.8112 1.2586 2.5685
H -0.1455 1.5681 3.0658
C 1.4184 -0.9522 0.0698
H -1.5411 -1.0353 -3.3848
H 1.9786 0.1908 -1.6690
H -0.1285 3.1222 -1.3427
H -2.3501 -3.2923 3.2736
H 1.4080 -0.2122 2.0541
C -0.0858 -1.8822 5.0882
H 0.5299 -2.1126 5.9483
C -0.6080 1.9300 0.3487

Structure: c1cc(C[C@@H]2CCC[C@@H]3CCOC[C@@H]3CC2)ncn1

43
C16H24N2O
H -3.5055 0.9644 -2.3701
H -1.1188 -2.0628 -3.5548
H -2.3563 1.8357 0.1982
H 0.3468 2.1062 -1.1219
C -1.6799 1.6019 -0.6296
H 1.2200 -1.4465 3.4694
H 0.5664 -1.8839 -2.1623
H 4.5689 1.9923 3.7542
H -1.9776 2.2612 -1.4498
H -0.2977 2.9645 0.2388
C 0.4327 0.9847 0.7176
H -4.1156 0.4990 -0.7872
C -2.0006 0.1591 -1.0534
H 1.4062 0.6598 -2.0216
H 0.0220 -1.5840 -0.5413
O -3.0133 -1.4812 -3.2380
C -1.7256 -1.7143 -2.7204
H -4.8810 -1.0213 -2.6356
H 2.3763 -0.7123 -1.5858
N 3.5401 0.7611 2.4733
C 2.2874 -0.7022 1.0122
H -1.7770 -2.5254 -1.9777
H -0.2545 0.1752 0.9799
H 1.8947 -0.4595 5.6708
H 3.2129 -1.0703 0.5648
C 3.8161 1.2175 3.6927
H 1.5948 -1.5436 1.0866
C 2.6080 -0.1976 2.3866
C -3.8904 -1.1083 -2.1942
C 1.4755 -0.1612 -1.3071
C -3.4389 0.2003 -1.5916
H 2.4485 1.1809 0.0414
N 3.2737 0.8285 4.8466
H -3.9174 -1.9026 -1.4355
C -0.2577 1.9776 -0.2241
C 1.9745 -0.6756 3.5290
H 0.6909 1.4721 1.6589
C -1.0452 -0.5024 -2.0665
C 1.6988 0.3874 0.1071
H -0.8067 0.2178 -2.8575
H -2.0047 -0.4827 -0.1635
C 0.2614 -1.0822 -1.4841
C 2.3480 -0.1273 4.7454

Structure: c1cc(C[C@@H]2CCC[C@H]3CCOC[C@@H]3CC2)ncn1

43
C16H24N2O
H -0.3960 1.6813 -0.3263
H 2.2372 -1.8658 0.2014
H 0.8485 -1.0252 1.9774
H -2.1849 0.9622 1.3413
C 2.1423 1.0717 -0.0074
N -3.9393 -1.5247 0.3189
N -5.8340 -0.2160 -0.3191
H -5.4889 1.3838 -1.5689
C -5.2354 -1.2203 0.3212
H 2.2547 1.8967 -0.7242
H 1.6164 2.5665 1.3995
C 1.6092 -0.1033 -0.8383
C 4.4515 0.3408 -0.6299
H 1.3498 0.9567 1.9948
H 2.3477 -1.2470 -2.5308
C 2.6502 -0.3965 -1.9208
H 2.7613 0.4792 -2.5743
C -1.6757 -1.0621 -0.3985
H 0.7133 0.2365 -1.3634
H -0.6217 2.6760 1.0808
C -1.1407 0.6506 1.4332
H 5.4226 0.0059 -0.2715
H -1.1726 -0.4858 -1.1746
H 0.2081 -2.5030 1.3273
H 0.8881 -2.0905 -0.8675
C 1.2932 -1.4135 -0.1090
H -0.9184 0.6747 2.5042
C 1.2348 1.5848 1.1099
C -5.0240 0.5605 -1.0416
H 4.6066 1.1995 -1.2976
H -3.0202 0.9804 -1.7130
C -3.1384 -0.7382 -0.4117
H -1.6834 -1.3583 1.6828
H -1.5638 -2.1202 -0.6445
C -3.6589 0.3390 -1.1226
C -0.2575 1.6994 0.7582
C 0.3520 -1.4433 1.1008
H 3.4809 -0.0728 1.2388
C -1.0472 -0.8119 0.9810
H 3.9607 1.6088 1.0322
O 3.9102 -0.7372 -1.3725
C 3.5383 0.7439 0.5147
H -5.8765 -1.8631 0.9096

Structure: c1cc(C[C@@H]2CCC[C@H]3CCOC[C@H]3CC2)ncn1

40
C16H23F
H -1.1712 2.5334 0.0201
C 1.5468 -1.8154 0.6069
H -0.0378 3.8795 -0.0012
H -1.8508 -1.7882 1.2468
H -0.4843 2.3077 2.4832
H -0.5831 -0.0108 2.2315
C -0.9684 -1.4511 0.6938
C -0.1313 2.8046 -0.1614
C 2.2531 2.4597 0.3896
H -2.4170 -1.7151 -4.5225
H -3.4472 -0.0503 -2.9997
H 0.7619 3.5380 2.3151
H 2.5228 2.0990 -0.6053
C -1.3309 -1.5332 -0.7815
H -0.0351 -3.1731 -1.2912
H 0.5663 0.3892 -0.5534
H 0.0557 -3.3678 0.8064
C -2.1173 -1.6653 -3.4855
C -2.6921 -0.7305 -2.6306
H 2.3643 -2.4114 1.0142
H 2.3329 3.5475 0.3825
H -2.7714 0.0587 -0.6508
H -1.5057 0.6431 0.8981
H 2.7202 -0.0228 0.5375
H 1.1881 1.9277 2.9066
H -0.7096 -3.2762 -3.6361
H 0.0932 2.5970 -1.2088
C 0.8281 2.0483 0.7616
F 1.9449 -0.2784 2.3623
C -1.1602 -2.5380 -2.9875
C -0.7749 -2.4726 -1.6501
C -2.3022 -0.6688 -1.2993
C 0.6234 0.5270 0.5348
C 1.7799 -0.3625 0.9692
C 0.2061 -2.3341 1.1198
H 1.6015 -1.8896 -0.4809
C 0.5572 2.4715 2.2067
H 0.2342 -2.3432 2.2107
H 2.9825 2.0793 1.1045
C -0.6725 -0.0127 1.1438

Structure: CC(C)(C)[C@@H]1C[C@@H](c2ccccc2)CC[C@@H]1F